Calculated bond lengths and angles (gas phase, atoms numbered as in the SMILES, hydrogens last):

**C=CCC(=O)CCc1ccccc1**

| bond | length (Å) |
| --- | --- |
| C1=C2 | 1.331 |
| C2-C3 | 1.493 |
| C3-C4 | 1.514 |
| C4=O5 | 1.211 |
| C4-C6 | 1.516 |
| C6-C7 | 1.538 |
| C7-C8 | 1.505 |
| C8:C9 | 1.396 |
| C9:C10 | 1.390 |
| C10:C11 | 1.392 |
| C11:C12 | 1.390 |
| C12:C13 | 1.391 |
| C13:C8 | 1.395 |

| angle | value (degrees) |
| --- | --- |
| C1-C2-C3 | 123.3 |
| C2-C3-C4 | 113.7 |
| C3-C4-O5 | 122.6 |
| C3-C4-C6 | 116.6 |
| O5-C4-C6 | 120.7 |
| C4-C6-C7 | 109.6 |
| C6-C7-C8 | 111.6 |
| C7-C8-C9 | 120.6 |
| C7-C8-C13 | 120.6 |
| C9-C8-C13 | 118.7 |
| C8-C9-C10 | 120.8 |
| C9-C10-C11 | 120.0 |
| C10-C11-C12 | 119.6 |
| C11-C12-C13 | 120.2 |

**C=CCC(=O)CF**

| bond | length (Å) |
| --- | --- |
| C1=C2 | 1.331 |
| C2-C3 | 1.493 |
| C3-C4 | 1.508 |
| C4=O5 | 1.208 |
| C4-C6 | 1.517 |
| C6-F7 | 1.381 |

| angle | value (degrees) |
| --- | --- |
| C1-C2-C3 | 123.5 |
| C2-C3-C4 | 113.0 |
| C3-C4-O5 | 124.1 |
| C3-C4-C6 | 117.6 |
| O5-C4-C6 | 118.3 |
| C4-C6-F7 | 111.9 |

**C=CCC(=O)Cc1ccc(F)cc1**

| bond | length (Å) |
| --- | --- |
| C1=C2 | 1.332 |
| C2-C3 | 1.501 |
| C3-C4 | 1.519 |
| C4=O5 | 1.210 |
| C4-C6 | 1.518 |
| C6-C7 | 1.509 |
| C7:C8 | 1.396 |
| C8:C9 | 1.389 |
| C9:C10 | 1.384 |
| C10-F11 | 1.343 |
| C10:C12 | 1.382 |
| C12:C13 | 1.392 |
| C13:C7 | 1.393 |

| angle | value (degrees) |
| --- | --- |
| C1-C2-C3 | 124.1 |
| C2-C3-C4 | 110.3 |
| C3-C4-O5 | 121.8 |
| C3-C4-C6 | 116.5 |
| O5-C4-C6 | 121.7 |
| C4-C6-C7 | 110.1 |
| C6-C7-C8 | 119.9 |
| C6-C7-C13 | 121.3 |
| C8-C7-C13 | 118.8 |
| C7-C8-C9 | 121.0 |
| C8-C9-C10 | 118.5 |
| C9-C10-F11 | 118.9 |
| C9-C10-C12 | 122.2 |
| F11-C10-C12 | 118.9 |

**C=CCCC(=O)CC(=O)OC**

| bond | length (Å) |
| --- | --- |
| C1=C2 | 1.332 |
| C2-C3 | 1.496 |
| C3-C4 | 1.522 |
| C4-C5 | 1.508 |
| C5=O6 | 1.209 |
| C5-C7 | 1.518 |
| C7-C8 | 1.509 |
| C8=O9 | 1.204 |
| C8-O10 | 1.339 |
| O10-C11 | 1.434 |

| angle | value (degrees) |
| --- | --- |
| C1-C2-C3 | 124.5 |
| C2-C3-C4 | 111.4 |
| C3-C4-C5 | 113.4 |
| C4-C5-O6 | 123.0 |
| C4-C5-C7 | 116.5 |
| O6-C5-C7 | 120.5 |
| C5-C7-C8 | 111.3 |
| C7-C8-O9 | 125.3 |
| C7-C8-O10 | 110.8 |
| O9-C8-O10 | 123.9 |
| C8-O10-C11 | 114.4 |

**C=CCCC(=O)CC(F)(F)F**

| bond | length (Å) |
| --- | --- |
| C1=C2 | 1.332 |
| C2-C3 | 1.498 |
| C3-C4 | 1.525 |
| C4-C5 | 1.509 |
| C5=O6 | 1.209 |
| C5-C7 | 1.525 |
| C7-C8 | 1.506 |
| C8-F9 | 1.339 |
| C8-F10 | 1.340 |
| C8-F11 | 1.336 |

| angle | value (degrees) |
| --- | --- |
| C1-C2-C3 | 123.9 |
| C2-C3-C4 | 112.6 |
| C3-C4-C5 | 113.4 |
| C4-C5-O6 | 122.7 |
| C4-C5-C7 | 118.3 |
| O6-C5-C7 | 119.0 |
| C5-C7-C8 | 114.9 |
| C7-C8-F9 | 111.6 |
| C7-C8-F10 | 112.6 |
| C7-C8-F11 | 110.8 |
| F9-C8-F10 | 107.1 |
| F9-C8-F11 | 107.4 |
| F10-C8-F11 | 107.1 |